# Calculated bonds broken and formed (gas phase, 298.15 K, bond dissociation enthalpies in kJ/mol, ±2 kJ/mol)

OCC#CCS + Cl → OCC#CCl + CS; broken C-C in OCC#CCS 488, Cl-H in Cl 431; formed C-Cl in OCC#CCl 459, C-H in CS 397; ΔH 919 - 856 = 63 kJ/mol

C#CC=CC1CC1OC(C)=O + F → C#CC=CF + CC(=O)OC1CC1; broken C-C in C#CC=CC1CC1OC(C)=O 476, F-H in F 570; formed C-F in C#CC=CF 524, C-H in CC(=O)OC1CC1 456; ΔH 1046 - 980 = 66 kJ/mol

COC(=O)CC=CCl + C → CC=CCl + COC(C)=O; broken C-C in COC(=O)CC=CCl 412, C-H in C 438; formed C-C in CC=CCl 432, C-H in COC(C)=O 412; ΔH 850 - 844 = 6 kJ/mol

CN1CCC(Br)CC1=O + [H][H] → C + O=C1CC(Br)CCN1; broken C-N in CN1CCC(Br)CC1=O 389, H-H in [H][H] 435; formed C-H in C 438, N-H in O=C1CC(Br)CCN1 453; ΔH 824 - 891 = -67 kJ/mol